Computed conformers of CC(=O)N[C@H]1CCC[C@H]([N+](=O)[O-])C1 (isolated molecules, atoms numbered as in the SMILES, hydrogens last, ±0.4 kJ/mol):

conformer,shape,ΔE (kJ/mol)
1,C1-C2-N4-C5 179°; C2-N4-C5-C6 -63°; C8-C9-N10-O11 -121°; N4 on C5 equatorial; N10 on C9 axial,0.00
2,C1-C2-N4-C5 -174°; C2-N4-C5-C6 159°; C8-C9-N10-O11 -63°; N4 on C5 axial; N10 on C9 equatorial,0.55
3,C1-C2-N4-C5 174°; C2-N4-C5-C6 78°; C8-C9-N10-O11 122°; N4 on C5 axial; N10 on C9 equatorial,2.01
4,C1-C2-N4-C5 -179°; C2-N4-C5-C6 78°; C8-C9-N10-O11 45°; N4 on C5 equatorial; N10 on C9 axial,2.89
5,C1-C2-N4-C5 -177°; C2-N4-C5-C6 161°; C8-C9-N10-O11 122°; N4 on C5 equatorial; N10 on C9 axial,6.12